## Isomers (computed, isolated molecules, 298.15 K)

### C7H12ClNO2 (±0.009 eV)

isomer	relative enthalpy (eV)
OC[C@@H]1C[C@@H]2OCC[C@@]2(Cl)N1	0.617
OC[C@@H]1C[C@H]2OCC[C@]2(Cl)N1	0.556
OC[C@@H]1C[C@H]2OCC[C@@]2(Cl)N1	0.053
OC[C@@H]1C[C@@H]2OCC[C@]2(Cl)N1	0.000

### C8H6 (±0.016 eV)

isomer	relative enthalpy (eV)
C#CC[C@@H]1C=C1C#C	0.165
C#CC1=C[C@@H]1C#CC	0.000

### C7H9N5O5S (±0.012 eV)

isomer	relative enthalpy (eV)
NC(=O)c1nnoc1S(=O)(=O)NC1(/C=N\O)CC1	0.090
NC(=O)c1nnoc1S(=O)(=O)NC1(/C=N/O)CC1	0.000

### C13H15NO2S (±0.012 eV)

isomer	relative enthalpy (eV)
C=C[C@@H](S/C=C/CC(=O)O)c1ccc(N)cc1	0.060
C=C[C@@H](S/C=C\CC(=O)O)c1ccc(N)cc1	0.000

### C13H14O4 (±0.012 eV)

isomer	relative enthalpy (eV)
COc1ccc(/C=C\C(=O)COC(C)=O)cc1	0.207
COc1ccc(/C=C/C(=O)COC(C)=O)cc1	0.000

### C12H11FN4O3 (±0.04 eV)

isomer	relative enthalpy (eV)
N#Cc1c(F)cc([C@@H](O)CCO)cc1Cc1nnon1	0.368
NC[C@@H](C(=O)c1cc(F)cc(/C=N/O)c1)c1nnco1	0.000